Conformers, computed (isolated molecules, atoms numbered as in the SMILES, hydrogens last, ±0.1 kcal/mol):

CC1(F)CCNCC1

conformer,shape,relative energy (kcal/mol)
1,C1 on C2 equatorial; F3 on C2 axial,0.00
2,C1 on C2 equatorial; F3 on C2 axial,0.88
3,C1 on C2 axial; F3 on C2 equatorial,1.55
4,differs in other angles,5.94
5,differs in other angles,7.04

N#CNC(=O)c1nnn(C(=O)CC(=O)Nc2cc[nH]c2)n1

conformer,shape,relative energy (kcal/mol)
1,C2-N3-C4-O5 0°; N3-C4-C6-N7 -177°; N8-N9-C10-O11 -171°; N9-C10-C12-C13 69°; C10-C12-C13-O14 13°,0.00
2,C2-N3-C4-O5 0°; N3-C4-C6-N7 0°; N8-N9-C10-O11 -1°; N9-C10-C12-C13 180°; C10-C12-C13-O14 179°; hydrogen bond N15-H···O11 1.96 Å,0.02
3,C2-N3-C4-O5 -1°; N3-C4-C6-N7 -180°; N8-N9-C10-O11 -180°; N9-C10-C12-C13 165°; C10-C12-C13-O14 -167°; hydrogen bond N15-H···O11 1.97 Å,0.83
4,C2-N3-C4-O5 0°; N3-C4-C6-N7 179°; N8-N9-C10-O11 172°; N9-C10-C12-C13 -67°; C10-C12-C13-O14 -18°,1.93
5,C2-N3-C4-O5 0°; N3-C4-C6-N7 -180°; N8-N9-C10-O11 0°; N9-C10-C12-C13 177°; C10-C12-C13-O14 -179°; hydrogen bond N15-H···O11 1.96 Å,2.03

CO[C@H]1CC[C@H](OCc2nnnc3c2CC3)C1

conformer,shape,relative energy (kcal/mol)
1,C1-O2-C3-C4 78°; C5-C6-O7-C8 79°; C6-O7-C8-C9 178°; O7-C8-C9-N10 178°,0.00
2,C1-O2-C3-C4 78°; C5-C6-O7-C8 168°; C6-O7-C8-C9 175°; O7-C8-C9-N10 179°,0.12
3,C1-O2-C3-C4 79°; C5-C6-O7-C8 168°; C6-O7-C8-C9 178°; O7-C8-C9-N10 179°,0.12
4,C1-O2-C3-C4 169°; C5-C6-O7-C8 171°; C6-O7-C8-C9 179°; O7-C8-C9-N10 180°,0.30
5,C1-O2-C3-C4 172°; C5-C6-O7-C8 81°; C6-O7-C8-C9 -176°; O7-C8-C9-N10 -174°,0.79